Computed conformers (isolated molecules, atoms numbered as in the SMILES, hydrogens last, from a machine-learned potential, ±0.4 kJ/mol):

**CC(=O)NCC=C=CCl**

conformer,shape,ΔE (kJ/mol)
1,C1-C2-N4-C5 169°; C2-N4-C5-C6 -82°; N4-C5-C6-C7 5°,0.0
2,C1-C2-N4-C5 -177°; C2-N4-C5-C6 78°; N4-C5-C6-C7 121°,2.1
3,C1-C2-N4-C5 -178°; C2-N4-C5-C6 80°; N4-C5-C6-C7 -120°,7.1

17
CC(=O)NCC=C=CCl conformer 1, 0.0 kJ/mol
C 0.7939 -2.2596 0.2626
C -0.3448 -1.3580 -0.1440
O -0.9227 -1.4514 -1.2097
N -0.7055 -0.4351 0.8005
C -1.6131 0.6305 0.4619
C -0.9460 1.7938 -0.2346
C 0.3106 1.7785 -0.5909
C 1.5622 1.6804 -0.9383
Cl 2.8571 2.1750 0.1118
H 1.6834 -1.6701 0.4847
H 1.0065 -2.9439 -0.5510
H 0.5298 -2.8256 1.1547
H -0.0626 -0.2767 1.5565
H -2.1026 0.9853 1.3687
H -2.3789 0.2171 -0.1931
H -1.5586 2.6624 -0.4483
H 1.8914 1.2974 -1.8914

17
CC(=O)NCC=C=CCl conformer 2, 2.1 kJ/mol
C 0.7358 -3.0470 0.1465
C -0.0873 -1.8794 -0.3342
O -1.2837 -1.9689 -0.5462
N 0.5909 -0.7171 -0.5390
C -0.1150 0.4869 -0.9286
C -0.8054 1.1434 0.2394
C -0.5552 2.3679 0.6229
C -0.2877 3.5898 0.9908
Cl -1.1435 4.9597 0.3542
H 0.6716 -3.8395 -0.5952
H 0.3015 -3.4209 1.0702
H 1.7809 -2.7955 0.3124
H 1.5385 -0.6433 -0.2190
H 0.5904 1.1754 -1.3863
H -0.8617 0.2005 -1.6672
H -1.5403 0.5438 0.7643
H 0.4700 3.8443 1.7148

17
CC(=O)NCC=C=CCl conformer 3, 7.1 kJ/mol
C -2.6271 -1.3319 -0.4337
C -1.3771 -0.7336 0.1618
O -0.6105 -1.3796 0.8513
N -1.1616 0.5833 -0.1137
C 0.0318 1.2550 0.3591
C 1.2307 0.9657 -0.5086
C 2.3132 0.3932 -0.0536
C 3.3664 -0.2013 0.4307
Cl 4.7049 0.6816 1.0957
H -3.2340 -0.6090 -0.9748
H -3.2159 -1.7691 0.3686
H -2.3372 -2.1337 -1.1089
H -1.7972 1.0669 -0.7194
H 0.2327 0.9251 1.3753
H -0.1692 2.3257 0.3707
H 1.1663 1.2345 -1.5576
H 3.4837 -1.2729 0.4570

**C(=C/c1ncnc2ncncc12)/c1ccc2ccccc2c1**

conformer,shape,ΔE (kJ/mol)
1,C1-C2-C3-N4 -129°; C2-C1-C13-C14 -140°,0.0
2,C1-C2-C3-N4 129°; C2-C1-C13-C14 -35°,0.8
3,C1-C2-C3-N4 129°; C2-C1-C13-C14 -37°,0.8

**C(=C\c1ncnc2ncncc12)/c1ccc2ccccc2c1**

conformer,shape,ΔE (kJ/mol)
1,C1-C2-C3-N4 0°; C2-C1-C13-C14 0°,0.0
2,C1-C2-C3-N4 2°; C2-C1-C13-C14 -166°,3.8
3,C1-C2-C3-N4 144°; C2-C1-C13-C14 163°,12.0
4,C1-C2-C3-N4 -145°; C2-C1-C13-C14 165°,12.5

**CC(=O)N[C@@H]1CC[C@@H](Cl)C1**

conformer,shape,ΔE (kJ/mol)
1,C1-C2-N4-C5 179°; C2-N4-C5-C6 57°,0.0
2,C1-C2-N4-C5 -178°; C2-N4-C5-C6 64°,4.7
3,C1-C2-N4-C5 -179°; C2-N4-C5-C6 -73°,6.8
4,C1-C2-N4-C5 176°; C2-N4-C5-C6 -169°,9.1
5,C1-C2-N4-C5 -173°; C2-N4-C5-C6 -72°,9.4

**CC(=O)N[C@@H]1CC[C@H](Cl)C1**

conformer,shape,ΔE (kJ/mol)
1,C1-C2-N4-C5 173°; C2-N4-C5-C6 -88°,0.0
2,C1-C2-N4-C5 -180°; C2-N4-C5-C6 -73°,7.3
3,C1-C2-N4-C5 177°; C2-N4-C5-C6 57°,7.9
4,C1-C2-N4-C5 16°; C2-N4-C5-C6 -159°,13.5
5,C1-C2-N4-C5 178°; C2-N4-C5-C6 61°,14.8

**COC/C=C/OCCC(=O)O**

conformer,shape,ΔE (kJ/mol)
1,C1-O2-C3-C4 70°; O2-C3-C4-C5 -117°; C4-C5-O6-C7 0°; C5-O6-C7-C8 177°; O6-C7-C8-C9 -71°,0.0
2,C1-O2-C3-C4 70°; O2-C3-C4-C5 -117°; C4-C5-O6-C7 0°; C5-O6-C7-C8 178°; O6-C7-C8-C9 -62°,2.3
3,C1-O2-C3-C4 -180°; O2-C3-C4-C5 0°; C4-C5-O6-C7 0°; C5-O6-C7-C8 180°; O6-C7-C8-C9 -180°,3.6
4,C1-O2-C3-C4 -71°; O2-C3-C4-C5 117°; C4-C5-O6-C7 3°; C5-O6-C7-C8 79°; O6-C7-C8-C9 -180°,4.3
5,C1-O2-C3-C4 -70°; O2-C3-C4-C5 116°; C4-C5-O6-C7 2°; C5-O6-C7-C8 78°; O6-C7-C8-C9 69°,5.0